Enthalpies of isomers, calculated (gas phase, 298.15 K):

C10H13ClO2 (±0.6 kcal/mol):

isomer: enthalpy above the lowest of these (kcal/mol)
Cc1ccc(C[C@H](O)[C@H](O)Cl)cc1: 0.0
COC(CCl)(OC)c1ccccc1: 22.8

C16H19N3O2S (±0.9 kcal/mol):

CC(=O)Nc1c[nH]c(O[C@H]2CCSCCc3ccccc32)n1: 0.0
CSc1cc(NC[C@H]2CC[C@H](O)c3cncnc32)ccc1O: 13.9
O=S(=O)(c1nccc2ccccc12)[C@H]1CCN[C@H]2NCC[C@H]21: 25.4
O=S(=O)(N[C@H]1CNCNc2ccccc2C1)c1ccccc1: 25.6
CC(C)(C)c1ncncc1/N=C/c1cccc(S(C)(=O)=O)c1: 28.5
O=S(=O)(c1ccccc1CNc1cccnn1)C1CCCC1: 40.5

C8H17FN2S (±0.2 kcal/mol):

CN(C)[C@]1(C)CSCNC[C@@H]1F: 0.0
CN(C)[C@]1(C)CSCNC[C@H]1F: 1.7

C14H9ClFN5O2 (±0.3 kcal/mol):

CC(=O)N/C(=C\c1ncon1)c1c(F)ncc2cnc(Cl)cc12: 0.0
CC(=O)N/C(=C/c1ncon1)c1c(F)ncc2cnc(Cl)cc12: 3.1

C14H19ClN4O3S (±1 kcal/mol):

CN[C@H]1OC[C@@](C=O)(NC(C)=O)CC[C@H]1Sc1ccnc(Cl)n1: 0.0
CO[C@]12SCNC[C@]1(C(=O)Oc1ccncc1)C[C@@H](Cl)N[C@@H]2N: 6.7
COc1cc([C@H](C)CCl)n([C@@H](N)Oc2ccc(O)c(SC)n2)n1: 9.6

C8H13F3O2S (±0.2 kcal/mol):

CCO[C@H]1C[C@H](OC(F)(F)F)CCS1: 0.0
CCO[C@H]1C[C@@H](OC(F)(F)F)CCS1: 0.5

C6H8FOP (±0.4 kcal/mol):

CP(C)c1ccc(F)o1: 0.0
FCC[P@H]c1ccco1: 6.8

C7H14BNO3 (±0.5 kcal/mol):

C=C(C)CN(C)C(=O)CB(O)O: 0.0
O=C(CB(O)O)NCC1CCC1: 0.7
CC(=O)NCOB(O)C1CCC1: 15.6
C=C[C@H](O/C=C\B(O)O)N(C)C: 39.9